A relaxed molecule, calculated positions (Å). Atoms in the order of the SMILES, hydrogens last

C=CC(=O)CN(C)C

atom x y z
C1 -2.888 -0.272 -1.456
C2 -1.779 -0.500 -0.750
C3 -0.437 -0.357 -1.377
O4 -0.292 -0.088 -2.552
C5 0.763 -0.602 -0.480
N6 0.613 0.016 0.823
C7 0.648 1.465 0.701
C8 1.652 -0.440 1.727
H9 -2.819 0.026 -2.492
H10 -3.868 -0.377 -1.012
H11 -1.808 -0.782 0.292
H12 0.840 -1.684 -0.342
H13 1.660 -0.265 -1.018
H14 -0.152 1.805 0.045
H15 1.605 1.823 0.293
H16 0.500 1.915 1.682
H17 2.660 -0.185 1.368
H18 1.511 0.022 2.703
H19 1.590 -1.520 1.844

Bonds of each atom but hydrogen, with their lengths:
C1: C2 1.334, H9 1.080, H10 1.081
C2: C1 1.334, C3 1.488, H11 1.080
C3: C2 1.488, O4 1.214, C5 1.518
O4: C3 1.214
C5: C3 1.518, N6 1.450, H12 1.093, H13 1.099
N6: C5 1.450, C7 1.455, C8 1.451
C7: N6 1.455, H14 1.089, H15 1.100, H16 1.089
C8: N6 1.451, H17 1.100, H18 1.089, H19 1.088